**Computed geometry (gas phase, Å, at the energy minimum)**

CSC/C=C/c1cccs1, C8H10S2:

Rotational constants (GHz): 2.636, 0.400, 0.389

20
CSC/C=C/c1cccs1
C 0.4504 1.6936 -2.7501
H 1.9792 -1.4689 1.7400
H 1.1731 0.7569 0.6741
H 0.3292 0.6757 -2.3875
H 1.4304 2.0743 -2.4674
H 0.3659 1.6999 -3.8340
C -0.8010 -3.2987 1.5289
C 0.5115 -3.1247 1.8608
H 0.4599 2.8757 -0.1071
C -0.8029 1.1655 0.1173
C 0.1647 0.3655 0.5840
C 0.0061 -1.0156 1.0030
S -1.4794 -1.8793 0.8495
H -1.8170 0.7939 0.0124
H 1.1217 -3.8978 2.3006
H -1.2475 3.2607 0.1326
C 0.9735 -1.8169 1.5569
H -1.4059 -4.1815 1.6455
C -0.5580 2.5607 -0.3396
S -0.8538 2.7609 -2.1199

O/N=C/C1NCCN1, C4H9N3O:

Rotational constants (GHz): 4.384, 1.273, 1.197

17
O/N=C/C1NCCN1
C -0.7052 -0.2482 0.6647
H 1.2310 3.5132 1.2359
H -0.4938 -2.2549 0.4934
H -0.8368 1.1665 -0.7847
N -1.1455 0.2118 -0.6598
N 0.3501 1.9101 0.8835
H 0.4808 0.5206 2.3929
C 0.1048 0.7792 1.4073
H 0.9796 -2.2638 -1.2649
H -0.1615 -0.0698 -2.5095
C 0.6588 -1.3001 -0.8766
N 0.1170 -1.4482 0.4784
H -1.5578 -0.5148 1.2938
H -1.1837 -1.4174 -2.0014
O 1.1289 2.7015 1.7369
C -0.4867 -0.6535 -1.6503
H 1.5202 -0.6323 -0.8397

OCC[C@H]1[C@H](C(F)F)S[C@@H](C(F)(F)F)[C@]1(Cl)Sc1ccon1, C11H11ClF5NO2S2:

Rotational constants (GHz): 0.252, 0.227, 0.162

33
OCC[C@H]1[C@H](C(F)F)S[C@@H](C(F)(F)F)[C@]1(Cl)Sc1ccon1
H -2.1422 1.0403 4.3974
C 1.3621 -1.6650 -0.6044
F -3.6784 0.6888 -1.0050
H 0.6322 -2.4168 -0.3011
C -2.6868 1.4040 -1.5461
C -1.8917 0.4360 3.5442
O -0.7383 -0.2461 3.6330
C 0.6490 -0.3150 -0.6349
H -3.4290 0.5706 1.9822
H 1.2728 0.2829 -2.6302
C -1.3455 1.0542 -0.9169
C -0.8575 -0.3994 -0.9399
C -1.6051 -0.7129 1.7185
S -1.7968 -1.5152 0.1688
C 1.1876 0.7137 -1.6321
H -1.4529 1.3349 0.1325
O 2.2991 -1.0478 1.5918
H 2.7901 -2.7710 0.5467
S -0.0287 2.0725 -1.6567
Cl -1.1009 -1.1807 -2.5309
H 0.7167 0.1288 0.3641
H 1.7063 -1.9418 -1.6019
H 1.4753 -1.3684 1.9776
H 2.6338 1.5375 -0.2056
C -2.4974 0.1914 2.3594
C 2.5434 -1.7208 0.3706
H 3.4211 -1.2452 -0.0541
C 2.5348 1.2948 -1.2631
F -2.9476 2.6949 -1.2852
F 3.5131 0.4147 -1.6029
F -2.7416 1.2476 -2.8592
N -0.5626 -0.9798 2.4747
F 2.7655 2.4182 -1.9909

CC(=O)N[C@H]1CC[C@H]2CSCC[C@]2(C(=O)Oc2nnon2)C1, C13H18N4O4S:

Rotational constants (GHz): 0.358, 0.242, 0.169

40
CC(=O)N[C@H]1CC[C@H]2CSCC[C@]2(C(=O)Oc2nnon2)C1
H 2.0483 -0.6538 2.5188
C -0.0930 0.9385 1.9541
H -0.3590 1.4637 -4.6357
H -0.0669 3.5005 -0.3895
H -1.4694 1.2091 3.5805
H 1.8904 2.1431 -1.1948
C 0.5636 -0.1421 1.0695
H 1.7929 -1.9033 1.2999
C 0.3658 2.7060 0.2213
H -1.5338 1.6966 0.5410
O 1.7447 0.4331 -3.0413
N 0.1144 1.2230 -1.6972
H 1.1340 3.1676 0.8457
C -0.6642 -2.6098 -1.2753
C 0.3595 -1.9134 2.9065
H -1.9566 -0.0539 2.4530
H 0.7372 1.3586 2.5344
H -1.0932 2.8312 1.7981
C -0.4658 -0.8782 0.2367
C 1.6012 0.5186 0.1453
H -0.2487 -0.2961 -4.5550
C 1.0484 1.6815 -0.6759
H 2.4006 0.9010 0.7854
S -0.3824 -0.7949 4.1150
H -0.4271 -2.4513 2.3721
H -1.4712 0.5530 -3.5934
H 2.0415 -0.2179 -0.5252
H -0.8348 1.5514 -1.6619
C -0.4555 0.5996 -3.9787
N -1.2228 -2.1507 -2.4429
C 0.5720 0.7256 -2.8839
N -0.9663 -3.8449 -1.0254
H 0.9167 -2.6462 3.4877
C -1.1027 0.3921 2.9588
O -1.7452 -4.1991 -2.0742
C 1.2864 -1.1851 1.9458
C -0.6907 2.0738 1.1230
N -1.8766 -3.1044 -2.9291
O -1.6512 -0.7447 0.2008
O 0.1595 -1.8777 -0.5140

CC(=O)N[C@H]1CC[C@H]2CSCC[C@@]2(C(=O)Oc2nnon2)C1, C13H18N4O4S:

Rotational constants (GHz): 0.307, 0.216, 0.148

40
CC(=O)N[C@H]1CC[C@H]2CSCC[C@@]2(C(=O)Oc2nnon2)C1
N 1.6313 3.1493 -1.4736
N 2.1372 4.0454 -2.1883
C 1.6859 -3.0191 -1.4447
C 1.4014 2.0734 -2.2972
C -0.2558 -0.0187 2.2781
O 2.2369 3.5553 -3.4932
O 2.6387 0.4483 -0.6878
C 1.3245 -1.4664 0.8623
H 0.5411 -1.5246 -2.5015
H -1.3856 -1.2740 0.1802
C 0.6427 -0.9250 -0.4135
C 0.5569 -2.0076 -1.5227
C -0.7751 -0.4174 -0.1185
H 1.5706 -0.9664 2.9382
H -0.2680 -2.9230 1.1754
O -2.1066 2.4262 -0.6086
N 1.7612 2.2872 -3.5218
H 1.1673 -3.1776 2.1631
H -0.8971 -0.8578 2.5694
C 1.1733 -0.4942 2.0387
N -2.1467 1.1115 1.2221
H -0.3932 -2.5333 -1.4141
C -2.7072 2.0078 0.3668
O 0.7944 0.9527 -1.8825
H -4.4525 2.0944 1.6680
H -0.2737 0.7057 3.0937
C 1.5010 0.2024 -0.9510
H -0.1861 1.4661 0.7268
H 1.7996 0.3789 1.8423
C 0.8211 -2.8698 1.1775
H 2.6576 -2.5250 -1.4279
H -1.2166 0.0069 -1.0184
H -4.7825 2.0536 -0.0729
S 1.4989 -4.0905 0.0094
C -4.1144 2.4407 0.6937
H -2.6742 0.7843 2.0107
H -4.1590 3.5258 0.6575
C -0.8044 0.6079 1.0083
H 2.3933 -1.5482 0.6606
H 1.6637 -3.6853 -2.3046

CC(=O)N[C@H]1CC[C@@H]2CSCC[C@@]2(C(=O)Oc2nnon2)C1, C13H18N4O4S:

Rotational constants (GHz): 0.313, 0.226, 0.154

40
CC(=O)N[C@H]1CC[C@@H]2CSCC[C@@]2(C(=O)Oc2nnon2)C1
H 1.5110 -2.9792 -4.2051
H 1.0459 2.9364 2.1782
H -2.1197 -1.3480 2.4499
H -0.2016 -2.9807 -4.5993
S 0.7849 1.4838 4.0728
H 0.3032 -0.9609 2.5949
C 0.2830 -1.9535 -2.8110
H -1.3127 1.5979 2.9025
H 2.3949 0.1920 2.0060
N -1.3181 2.2689 -2.3691
H -1.0095 -0.5303 -1.0650
C -0.2317 1.5106 0.2821
H 2.4082 1.3982 0.7180
H 1.3991 -1.4784 0.5410
H 0.4072 -4.0654 -3.3353
C 0.5143 0.4131 1.0158
H 1.4577 -0.3230 -0.7976
H -1.2200 0.2699 4.0577
C -1.5969 -0.8744 1.6171
C -0.1739 2.6668 -1.7189
C 0.8379 -0.7031 0.0117
C 0.5135 -3.0808 -3.7856
H -0.2669 -3.2858 -1.3533
H -2.2732 -0.1246 1.2037
O -1.2647 2.0383 0.5602
C -1.2755 -1.9205 0.5526
O 0.4854 1.8875 -0.8511
O -0.6666 4.2061 -3.0283
N 0.2402 3.8349 -2.0921
H -0.7136 -2.7440 1.0073
H 2.5722 2.4930 2.9308
C 1.8270 1.0086 1.5560
N -1.6214 3.1935 -3.1575
O 0.4468 -0.7845 -3.1181
C 1.6145 2.1010 2.5925
C -0.6788 0.7936 3.2693
C -0.4365 -1.3162 -0.5616
N -0.1313 -2.3147 -1.5674
C -0.3375 -0.1886 2.1533
H -2.1966 -2.3376 0.1426